Heats of reaction, computed (isolated molecules, 298.15 K, from a machine-learned potential, ±3 kJ/mol)

reaction: type, ΔH (kJ/mol)
O=C(O)c1coc(CO)n1 + methylamine (CN) -> CNC(=O)c1coc(CO)n1 + water (O): condensation of the acid with methylamine, -46
O=C(O)c1coc(CO)n1 + chlorine (ClCl) -> O=C(O)c1nc(CO)oc1Cl + hydrogen chloride (Cl): chlorination of the aromatic ring, -101
O=C(O)c1coc(Cl)n1 + chlorine (ClCl) -> O=C(O)c1nc(Cl)oc1Cl + hydrogen chloride (Cl): chlorination of the aromatic ring, -99
O=C(O)c1coc(Cl)n1 + nitric acid (O[N+](=O)[O-]) -> O=C(O)c1nc(Cl)oc1[N+](=O)[O-] + water (O): nitration of the aromatic ring with nitric acid, -61